**Enthalpies of isomers (calculated, gas phase, 298.15 K)**

C10H10FNO (±1 kJ/mol):

isomer	enthalpy above the lowest of these (kJ/mol)
O=C(Cc1ccccc1)/N=C\CF	0.0
O=C(Cc1ccccc1)/N=C/CF	0.0

C7H16N2 (±1.7 kJ/mol):

isomer	enthalpy above the lowest of these (kJ/mol)
CCN1CCC(N)CC1	0.0
CN1CCC(CN)CC1	8.6
CC(C)N1CCNCC1	31.9
CCN1CCN(C)CC1	44.8
CN(C)C1CCNCC1	45.8
CCC1CCN(N)CC1	61.4
CN1CC[C@H](N(C)C)C1	71.2
CN(C)N1CCCCC1	113.0

C13H26N2O3S (±1.2 kJ/mol):

isomer	enthalpy above the lowest of these (kJ/mol)
CS[C@]1(OC[C@H]2CC[C@H](C)CO2)CNC[C@H]1OCN	0.0
CS[C@]1(OC[C@@H]2CC[C@H](C)CO2)CNC[C@H]1OCN	5.2
CS[C@]1(OC[C@H]2CC[C@@H](C)CO2)CNC[C@H]1OCN	10.8

C15H16N2O (±3 kJ/mol):

isomer	enthalpy above the lowest of these (kJ/mol)
Cc1ccc(CNC(=O)Cc2ccncc2)cc1	0.0
C/N=C(/Cc1ccc(N)cc1)Oc1ccccc1	85.9
Cc1ccc([C@H](Cc2ccc(N)cc2)N=O)cc1	224.9
Nc1ccc([C@H](CCc2ccccc2)N=O)cc1	231.3

C5H8O4S (±0.8 kJ/mol):

isomer	enthalpy above the lowest of these (kJ/mol)
CC(=O)[C@H]1O[C@@H]1S(C)(=O)=O	0.0
CC(=O)[C@H]1O[C@H]1S(C)(=O)=O	6.2

C13H14O3 (±3 kJ/mol):

isomer	enthalpy above the lowest of these (kJ/mol)
COc1ccc([C@H]2[C@@H]3[C@@H](CC(=O)O)[C@H]23)cc1	0.0
COc1ccc([C@H]2[C@@H]3[C@H](OC(C)=O)[C@H]23)cc1	19.3
COC(=O)[C@H]1[C@H]2[C@@H](c3ccc(OC)cc3)[C@@H]12	48.1

C9H16O (±1.9 kJ/mol):

isomer	enthalpy above the lowest of these (kJ/mol)
CC(=O)[C@H]1CCC[C@@H](C)C1	0.0
CC(C)[C@H]1CC[C@H](C)C1=O	10.6
CC(=O)/C=C/CC(C)(C)C	62.0
C1CC[C@H]2COC[C@@H]2CC1	76.4
C=C[C@@H]1CC[C@@H](CO)CC1	85.2
C=C/C=C(\O)CC(C)(C)C	107.7
C=CC[C@H](CC=O)C(C)C	116.2
C=C(C)/C=C/[C@H](O)C(C)C	119.6
C=C[C@H]1CCCC[C@H]1OC	121.4
CC(C)[C@H]1C=C(CCO)C1	174.9
CC/C=C/[C@H]1C[C@@H]1CCO	179.6
CO[C@H]1C=C(C(C)(C)C)C1	205.3

C18H23N3O2 (±1.4 kJ/mol):

isomer	enthalpy above the lowest of these (kJ/mol)
ON[C@]1(/C=N/c2ccc3ccoc3c2)CCN[C@H]2CCCC[C@@H]21	0.0
ON[C@]1(/C=N/c2ccc3ccoc3c2)CCN[C@H]2CCCC[C@H]21	8.9
ON[C@]1(/C=N\c2ccc3ccoc3c2)CCN[C@H]2CCCC[C@H]21	30.6
ON[C@]1(/C=N/c2ccc3ccoc3c2)CCN[C@@H]2CCCC[C@@H]21	31.6